## Computed conformers of CC(=O)N1CCC(S)CC1 (isolated molecules, atoms numbered as in the SMILES, hydrogens last, ±0.1 kcal/mol)

conformer: shape | relative energy (kcal/mol)
- 1: C1-C2-N4-C5 175°; C6-C7-S8-H19 -61° | 0.00
- 2: C1-C2-N4-C5 175°; C6-C7-S8-H19 56° | 0.37
- 3: C1-C2-N4-C5 175°; C6-C7-S8-H19 -180° | 0.38
- 4: C1-C2-N4-C5 14°; C6-C7-S8-H19 58° | 0.96
- 5: C1-C2-N4-C5 -2°; C6-C7-S8-H19 -65° | 4.64